# Calculated vibrations of COC(=O)[C@@H]1C[C@@H](C(C)=O)C(=O)O1, C8H10O5 (isolated molecules, harmonic)

Harmonic vibrations (cm^-1): 35, 53, 57, 77, 132, 145, 153, 179, 217, 240, 298, 340, 358, 390, 470, 540, 581, 598, 670, 704, 773, 800, 807, 888, 940, 963, 978, 994, 1045, 1067, 1082, 1118, 1171, 1186, 1188, 1209, 1220, 1246, 1268, 1291, 1338, 1373, 1401, 1414, 1475, 1482, 1487, 1497, 1506, 1508, 1780, 1807, 1849, 3044, 3070, 3071, 3087, 3120, 3140, 3146, 3155, 3170, 3189
Zero-point energy: 112.3 kcal/mol
Entropy at 298.15 K (vibrations below 60 cm^-1 counted as 60): 477.8 J/(mol K)
Rotational constants (GHz): 1.683, 0.460, 0.425